Calculated electron affinities of radicals (gas phase, 298.15 K, ±2 kJ/mol):

{"radical": "CN(C)C1CCN([O])CC1", "anion": "CN(C)C1CCN([O-])CC1", "electron_affinity_kj_per_mol": 61}
{"radical": "[CH2]S(=O)(=O)N1CCC(N(C)C)CC1", "anion": "[CH2-]S(=O)(=O)N1CCC(N(C)C)CC1", "electron_affinity_kj_per_mol": 217}
{"radical": "CN(C)C1CC[N]CC1", "anion": "CN(C)C1CC[N-]CC1", "electron_affinity_kj_per_mol": 85}
{"radical": "CN(C)N1CC[C](C#N)CC1", "anion": "CN(C)N1CC[C-](C#N)CC1", "electron_affinity_kj_per_mol": 132}
{"radical": "CN(C)N1CC[C](C(=O)O)CC1", "anion": "CN(C)N1CC[C-](C(=O)O)CC1", "electron_affinity_kj_per_mol": 161}
{"radical": "CN(C)N1CCC(C([O])=O)CC1", "anion": "CN(C)N1CCC(C(=O)[O-])CC1", "electron_affinity_kj_per_mol": 331}